# Enthalpies of homolysis, computed (isolated molecules, 298.15 K, some bonds left out, machine-learned potential, ±0.5 kcal/mol)

## O=[N+]([O-])CCc1cccc(Cl)c1

bond: radicals formed | enthalpy of homolysis (kcal/mol)
C-N: O=[N+][O-] + [CH2]Cc1cccc(Cl)c1 | 62.2
C-C: [CH2][N+](=O)[O-] + [CH2]c1cccc(Cl)c1 | 78.6
C-H: O=[N+]([O-])C[CH]c1cccc(Cl)c1 + hydrogen atom, [H] | 89.6
C-Cl: O=[N+]([O-])CCc1c[c]ccc1 + chlorine atom, [Cl] | 96.9
C-H: O=[N+]([O-])[CH]Cc1cccc(Cl)c1 + hydrogen atom, [H] | 97.2
C-C: [CH2]C[N+](=O)[O-] + Clc1c[c]ccc1 | 104.2
C-H: O=[N+]([O-])CCc1c[c]cc(Cl)c1 + hydrogen atom, [H] | 113.1
C-H: O=[N+]([O-])CCc1[c]ccc(Cl)c1 + hydrogen atom, [H] | 113.4
C-H: O=[N+]([O-])CCc1[c]c(Cl)ccc1 + hydrogen atom, [H] | 114.3
C-H: O=[N+]([O-])CCc1cc[c]c(Cl)c1 + hydrogen atom, [H] | 114.8

## O=[N+]([O-])c1cc(Br)c(O)o1

O-H: [O]c1oc([N+](=O)[O-])cc1Br + hydrogen atom, [H] | 69.2
C-N: O=[N+][O-] + Oc1o[c]cc1Br | 76.3
C-Br: O=[N+]([O-])c1c[c]c(O)o1 + bromine atom, [Br] | 87.2
C-O: O=[N+]([O-])c1cc(Br)[c]o1 + hydroxyl radical, [OH] | 121.8
C-H: O=[N+]([O-])c1[c]c(Br)c(O)o1 + hydrogen atom, [H] | 123.1

## CC(C)C(N)(C#N)CC#N

C-C: CC(C)[C](N)C#N + [CH2]C#N | 65.2
C-C: isopropyl radical, C[CH]C + N#CC[C](N)C#N | 72.8
C-N: CC(C)[C](C#N)CC#N + amino radical, [NH2] | 78.2
C-C: methyl radical, [CH3] + C[CH]C(N)(C#N)CC#N | 89.8
C-H: CC(C)C(N)(C#N)[CH]C#N + hydrogen atom, [H] | 95.1
C-H: C[C](C)C(N)(C#N)CC#N + hydrogen atom, [H] | 97.9
C-H: [CH2]C(C)C(N)(C#N)CC#N + hydrogen atom, [H] | 101.7
N-H: CC(C)C([NH])(C#N)CC#N + hydrogen atom, [H] | 103.3
C-C: CC(C)[C](N)CC#N + [C]#N | 109.7
C-C: [CH2]C(N)(C#N)C(C)C + [C]#N | 119.9

## CC(C)(C)C1CCCC1F

C-C: tert-butyl radical, C[C](C)C + FC1[CH]CCC1 | 81.6
C-C: methyl radical, [CH3] + C[C](C)C1CCCC1F | 85.4
C-H: CC(C)(C)[C]1CCCC1F + hydrogen atom, [H] | 94.5
C-H: CC(C)(C)C1[CH]CCC1F + hydrogen atom, [H] | 95.9
C-H: CC(C)(C)C1CCC[C]1F + hydrogen atom, [H] | 96.5
C-H: CC(C)(C)C1C[CH]CC1F + hydrogen atom, [H] | 96.9
C-H: CC(C)(C)C1CC[CH]C1F + hydrogen atom, [H] | 97.4
C-H: [CH2]C(C)(C)C1CCCC1F + hydrogen atom, [H] | 102.3
C-F: CC(C)(C)C1[CH]CCC1 + fluorine atom, [F] | 111.2

## OC(S)c1ccno1

C-S: O[CH]c1ccno1 + sulfanyl radical, [SH] | 59.6
C-O: hydroxyl radical, [OH] + S[CH]c1ccno1 | 78.2
S-H: OC([S])c1ccno1 + hydrogen atom, [H] | 88.7
C-C: O[CH]S + [c]1ccno1 | 102.2
O-H: [O]C(S)c1ccno1 + hydrogen atom, [H] | 104.3
C-H: OC(S)c1c[c]no1 + hydrogen atom, [H] | 116.9
C-H: OC(S)c1[c]cno1 + hydrogen atom, [H] | 122.4

## COC(=O)C1CCC(C(N)=O)C1

C-C: COC(=O)C1C[CH]CC1 + N[C]=O | 86.5
C-O: methyl radical, [CH3] + NC(=O)C1CCC(C([O])=O)C1 | 89.0
C-H: COC(=O)[C]1CCC(C(N)=O)C1 + hydrogen atom, [H] | 91.8
C-H: COC(=O)C1CC[C](C(N)=O)C1 + hydrogen atom, [H] | 91.9
C-C: CO[C]=O + NC(=O)C1C[CH]CC1 | 93.5
C-H: COC(=O)C1[CH]C(C(N)=O)CC1 + hydrogen atom, [H] | 97.0
C-H: COC(=O)C1[CH]CC(C(N)=O)C1 + hydrogen atom, [H] | 98.3
C-H: COC(=O)C1C[CH]C(C(N)=O)C1 + hydrogen atom, [H] | 98.7
C-H: [CH2]OC(=O)C1CCC(C(N)=O)C1 + hydrogen atom, [H] | 99.7
C-N: COC(=O)C1CCC([C]=O)C1 + amino radical, [NH2] | 100.6
C-O: methoxy radical, C[O] + NC(=O)C1CCC([C]=O)C1 | 101.9
N-H: COC(=O)C1CCC(C([NH])=O)C1 + hydrogen atom, [H] | 113.0

## CC(=O)Oc1cccc(CCC(F)(F)F)c1

C-O: acetyl radical, C[C]=O + [O]c1cccc(CCC(F)(F)F)c1 | 76.9
C-C: [CH2]c1cccc(OC(C)=O)c1 + [CH2]C(F)(F)F | 81.3
C-H: CC(=O)Oc1cccc([CH]CC(F)(F)F)c1 + hydrogen atom, [H] | 89.2
C-C: methyl radical, [CH3] + O=[C]Oc1cccc(CCC(F)(F)F)c1 | 93.6
C-H: [CH2]C(=O)Oc1cccc(CCC(F)(F)F)c1 + hydrogen atom, [H] | 98.5
C-O: CC([O])=O + FC(F)(F)CCc1c[c]ccc1 | 100.3
C-C: [CH2]Cc1cccc(OC(C)=O)c1 + F[C](F)F | 102.0
C-H: CC(=O)Oc1cccc(C[CH]C(F)(F)F)c1 + hydrogen atom, [H] | 102.5
C-C: CC(=O)Oc1c[c]ccc1 + [CH2]CC(F)(F)F | 104.1
C-H: CC(=O)Oc1c[c]cc(CCC(F)(F)F)c1 + hydrogen atom, [H] | 113.0
C-H: CC(=O)Oc1[c]c(CCC(F)(F)F)ccc1 + hydrogen atom, [H] | 113.3
C-H: CC(=O)Oc1cc[c]c(CCC(F)(F)F)c1 + hydrogen atom, [H] | 113.5
C-H: CC(=O)Oc1[c]ccc(CCC(F)(F)F)c1 + hydrogen atom, [H] | 114.4
C-F: CC(=O)Oc1cccc(CC[C](F)F)c1 + fluorine atom, [F] | 127.6

## N#CC=CCF

C-H: N#CC=C[CH]F + hydrogen atom, [H] | 81.7
C-F: [CH2]C=CC#N + fluorine atom, [F] | 94.0
C-C: [CH]=CC#N + [CH2]F | 104.8
C-H: N#C[C]=CCF + hydrogen atom, [H] | 108.4
C-H: N#CC=[C]CF + hydrogen atom, [H] | 112.5
C-C: [C]#N + [CH]=CCF | 132.5